Computed bond dissociation enthalpies (isolated molecules, 298.15 K, some bonds left out, machine-learned potential, ±2 kJ/mol):

O=C(Oc1ccsc1)C1CCCCC1C(=O)Oc1nnno1

bond: radicals formed; bond dissociation enthalpy (kJ/mol)
C-O: O=[C]C1CCCCC1C(=O)Oc1nnno1 + [O]c1ccsc1; 309.1
C-O: O=[C]C1CCCCC1C(=O)Oc1ccsc1 + [O]c1nnno1; 326.3
C-H: O=C(Oc1ccsc1)[C]1CCCCC1C(=O)Oc1nnno1 + [H]; 385.0
C-H: O=C(Oc1nnno1)[C]1CCCCC1C(=O)Oc1ccsc1 + [H]; 385.4
C-C: O=[C]Oc1ccsc1 + O=C(Oc1nnno1)C1[CH]CCCC1; 389.1
C-C: O=C(Oc1ccsc1)C1[CH]CCCC1 + O=[C]Oc1nnno1; 397.7
C-H: O=C(Oc1ccsc1)C1CC[CH]CC1C(=O)Oc1nnno1 + [H]; 416.0
C-H: O=C(Oc1ccsc1)C1C[CH]CCC1C(=O)Oc1nnno1 + [H]; 417.1
C-H: O=C(Oc1ccsc1)C1[CH]CCCC1C(=O)Oc1nnno1 + [H]; 417.5
C-H: O=C(Oc1nnno1)C1[CH]CCCC1C(=O)Oc1ccsc1 + [H]; 417.5
C-O: [O]C(=O)C1CCCCC1C(=O)Oc1nnno1 + [c]1ccsc1; 427.9
C-H: O=C(Oc1[c]csc1)C1CCCCC1C(=O)Oc1nnno1 + [H]; 483.8
C-H: O=C(Oc1c[c]sc1)C1CCCCC1C(=O)Oc1nnno1 + [H]; 490.6
C-H: O=C(Oc1[c]scc1)C1CCCCC1C(=O)Oc1nnno1 + [H]; 495.0

COCC(=O)NCC(C)C

C-C: [CH2]NC(=O)COC + C[CH]C; 343.1
C-O: C[O] + [CH2]C(=O)NCC(C)C; 347.8
C-O: [CH3] + CC(C)CNC(=O)C[O]; 349.1
C-C: [CH2]OC + CC(C)CN[C]=O; 357.4
C-C: C[CH]CNC(=O)COC + [CH3]; 374.3
C-H: CO[CH]C(=O)NCC(C)C + [H]; 374.5
C-H: COCC(=O)N[CH]C(C)C + [H]; 392.2
C-H: [CH2]OCC(=O)NCC(C)C + [H]; 405.9
C-H: COCC(=O)NC[C](C)C + [H]; 408.3
C-N: COC[C]=O + CC(C)C[NH]; 415.5
C-N: COCC([NH])=O + [CH2]C(C)C; 419.7
C-H: [CH2]C(C)CNC(=O)COC + [H]; 425.7
N-H: COCC(=O)[N]CC(C)C + [H]; 462.6

CC(=O)CCCCS

C-S: [CH2]CCCC(C)=O + [SH]; 312.8
C-C: [CH2]CCC(C)=O + [CH2]S; 349.2
C-C: C[C]=O + [CH2]CCCS; 350.9
C-C: [CH2]C(C)=O + [CH2]CCS; 351.6
C-C: [CH3] + O=[C]CCCCS; 354.2
S-H: CC(=O)CCCC[S] + [H]; 362.7
C-C: [CH2]CC(C)=O + [CH2]CS; 370.2
C-H: CC(=O)[CH]CCCS + [H]; 384.9
C-H: CC(=O)CCC[CH]S + [H]; 394.4
C-H: [CH2]C(=O)CCCCS + [H]; 403.2
C-H: CC(=O)CC[CH]CS + [H]; 408.2
C-H: CC(=O)C[CH]CCS + [H]; 410.9

Nc1cccc(C(=O)OCC(=O)O)c1

C-O: Nc1cccc(C([O])=O)c1 + [CH2]C(=O)O; 344.3
C-C: [CH2]OC(=O)c1cccc(N)c1 + O=[C]O; 373.3
C-H: Nc1cccc(C(=O)O[CH]C(=O)O)c1 + [H]; 384.2
N-H: [NH]c1cccc(C(=O)OCC(=O)O)c1 + [H]; 384.8
C-O: Nc1cccc([C]=O)c1 + [O]CC(=O)O; 422.4
C-N: [NH2] + O=C(O)COC(=O)c1c[c]ccc1; 438.1
C-O: Nc1cccc(C(=O)OC[C]=O)c1 + [OH]; 456.0
C-C: Nc1c[c]ccc1 + O=[C]OCC(=O)O; 457.5
O-H: Nc1cccc(C(=O)OCC([O])=O)c1 + [H]; 464.5
C-H: Nc1c[c]cc(C(=O)OCC(=O)O)c1 + [H]; 472.0
C-H: Nc1[c]ccc(C(=O)OCC(=O)O)c1 + [H]; 474.0
C-H: Nc1[c]c(C(=O)OCC(=O)O)ccc1 + [H]; 478.9
C-H: Nc1cc[c]c(C(=O)OCC(=O)O)c1 + [H]; 480.0

CC(C)(C)N1CCC(F)CC1=O

C-C: [CH3] + C[C](C)N1CCC(F)CC1=O; 343.4
C-N: C[C](C)C + O=C1CC(F)CC[N]1; 362.1
C-H: CC(C)(C)N1[CH]CC(F)CC1=O + [H]; 380.9
C-H: CC(C)(C)N1CCC(F)[CH]C1=O + [H]; 400.3
C-H: CC(C)(C)N1CC[C](F)CC1=O + [H]; 416.0
C-H: CC(C)(C)N1C[CH]C(F)CC1=O + [H]; 422.9
C-H: [CH2]C(C)(C)N1CCC(F)CC1=O + [H]; 427.0
C-F: CC(C)(C)N1CC[CH]CC1=O + [F]; 475.3

Oc1cnc(Cc2ccccc2)nc1

C-H: Oc1cnc([CH]c2ccccc2)nc1 + [H]; 343.9
O-H: [O]c1cnc(Cc2ccccc2)nc1 + [H]; 368.2
C-C: Oc1cn[c]nc1 + [CH2]c1ccccc1; 379.4
C-C: [CH2]c1ncc(O)cn1 + [c]1ccccc1; 387.1
C-H: Oc1[c]nc(Cc2ccccc2)nc1 + [H]; 439.8
C-O: [OH] + [c]1cnc(Cc2ccccc2)nc1; 464.7
C-H: Oc1cnc(Cc2c[c]ccc2)nc1 + [H]; 470.5
C-H: Oc1cnc(Cc2cc[c]cc2)nc1 + [H]; 472.0
C-H: Oc1cnc(Cc2[c]cccc2)nc1 + [H]; 472.8